Computed enthalpies of homolysis (isolated molecules, 298.15 K, ±2 kJ/mol):

C=CCNC(=O)CC(N)=O

| bond | radicals formed | enthalpy of homolysis (kJ/mol) |
| --- | --- | --- |
| C-H | C=C[CH]NC(=O)CC(N)=O + [H] (hydrogen atom) | 331 |
| C-N | [CH2]C=C (allyl radical) + [NH]C(=O)CC(N)=O | 349 |
| C-C | [CH2]C(=O)NCC=C + N[C]=O | 361 |
| C-C | C=CCN[C]=O + [CH2]C(N)=O | 363 |
| C-H | C=CCNC(=O)[CH]C(N)=O + [H] (hydrogen atom) | 390 |
| C-C | [CH]=C (vinyl radical) + [CH2]NC(=O)CC(N)=O | 391 |
| C-N | C=CC[NH] + NC(=O)C[C]=O | 418 |
| C-N | C=CCNC(=O)C[C]=O + [NH2] (amino radical) | 425 |
| C-H | C=[C]CNC(=O)CC(N)=O + [H] (hydrogen atom) | 457 |
| N-H | C=CC[N]C(=O)CC(N)=O + [H] (hydrogen atom) | 458 |
| C-H | [CH]=CCNC(=O)CC(N)=O + [H] (hydrogen atom) | 467 |
| N-H | C=CCNC(=O)CC([NH])=O + [H] (hydrogen atom) | 479 |

Nc1ccc(C(O)C=CC(=O)C(F)(F)F)cc1

| bond | radicals formed | enthalpy of homolysis (kJ/mol) |
| --- | --- | --- |
| C-H | Nc1ccc([C](O)C=CC(=O)C(F)(F)F)cc1 + [H] (hydrogen atom) | 257 |
| C-O | Nc1ccc([CH]C=CC(=O)C(F)(F)F)cc1 + [OH] (hydroxyl radical) | 295 |
| C-C | Nc1cc[c]cc1 + O=C(C=C[CH]O)C(F)(F)F | 306 |
| C-C | Nc1ccc(C(O)C=C[C]=O)cc1 + F[C](F)F | 354 |
| C-C | Nc1ccc([CH]O)cc1 + [CH]=CC(=O)C(F)(F)F | 373 |
| N-H | [NH]c1ccc(C(O)C=CC(=O)C(F)(F)F)cc1 + [H] (hydrogen atom) | 385 |
| C-C | [CH]=CC(O)c1ccc(N)cc1 + O=[C]C(F)(F)F | 430 |
| C-N | [NH2] (amino radical) + O=C(C=CC(O)c1cc[c]cc1)C(F)(F)F | 440 |
| O-H | Nc1ccc(C([O])C=CC(=O)C(F)(F)F)cc1 + [H] (hydrogen atom) | 446 |
| C-H | Nc1ccc(C(O)C=[C]C(=O)C(F)(F)F)cc1 + [H] (hydrogen atom) | 459 |
| C-H | Nc1ccc(C(O)[C]=CC(=O)C(F)(F)F)cc1 + [H] (hydrogen atom) | 461 |
| C-H | Nc1c[c]c(C(O)C=CC(=O)C(F)(F)F)cc1 + [H] (hydrogen atom) | 472 |
| C-H | Nc1[c]cc(C(O)C=CC(=O)C(F)(F)F)cc1 + [H] (hydrogen atom) | 474 |
| C-F | Nc1ccc(C(O)C=CC(=O)[C](F)F)cc1 + [F] (fluorine atom) | 490 |